# Computed enthalpies of homolysis (gas phase, 298.15 K, machine-learned potential, ±0.5 kcal/mol)

## CC(=O)CC=CO[Si](C)(C)C

bond	radicals formed	enthalpy of homolysis (kcal/mol)
C-O	[CH]=CCC(C)=O + C[Si](C)(C)[O]	111.6
C-H	CC(=O)C[C]=CO[Si](C)(C)C + hydrogen atom ([H])	111.1
C-H	CC(=O)CC=[C]O[Si](C)(C)C + hydrogen atom ([H])	107.3
C-H	[CH2][Si](C)(C)OC=CCC(C)=O + hydrogen atom ([H])	101.4
O-Si	CC(=O)CC=C[O] + C[Si](C)C	97.6
C-C	[CH2]C(C)=O + [CH]=CO[Si](C)(C)C	97.0
C-H	[CH2]C(=O)CC=CO[Si](C)(C)C + hydrogen atom ([H])	96.0
C-Si	CC(=O)CC=CO[Si](C)C + methyl radical ([CH3])	94.6
C-C	methyl radical ([CH3]) + C[Si](C)(C)OC=CC[C]=O	84.6
C-H	CC(=O)[CH]C=CO[Si](C)(C)C + hydrogen atom ([H])	78.9
C-C	acetyl radical (C[C]=O) + [CH2]C=CO[Si](C)(C)C	68.0

## CC(=O)NC=CO[Si](C)(C)C

bond	radicals formed	enthalpy of homolysis (kcal/mol)
C-H	CC(=O)N[C]=CO[Si](C)(C)C + hydrogen atom ([H])	112.8
C-O	[CH]=CNC(C)=O + C[Si](C)(C)[O]	112.3
C-N	CC([NH])=O + [CH]=CO[Si](C)(C)C	111.7
C-H	CC(=O)NC=[C]O[Si](C)(C)C + hydrogen atom ([H])	110.9
C-H	[CH2][Si](C)(C)OC=CNC(C)=O + hydrogen atom ([H])	101.3
C-H	[CH2]C(=O)NC=CO[Si](C)(C)C + hydrogen atom ([H])	97.8
C-Si	CC(=O)NC=CO[Si](C)C + methyl radical ([CH3])	94.6
N-H	CC(=O)[N]C=CO[Si](C)(C)C + hydrogen atom ([H])	91.2
O-Si	CC(=O)NC=C[O] + C[Si](C)C	89.3
C-C	methyl radical ([CH3]) + C[Si](C)(C)OC=CN[C]=O	89.1
C-N	acetyl radical (C[C]=O) + C[Si](C)(C)OC=C[NH]	79.8

## CN(C)C=CO[Si](C)(C)C

bond	radicals formed	enthalpy of homolysis (kcal/mol)
C-O	[CH]=CN(C)C + C[Si](C)(C)[O]	107.1
C-H	CN(C)C=[C]O[Si](C)(C)C + hydrogen atom ([H])	106.4
C-H	CN(C)[C]=CO[Si](C)(C)C + hydrogen atom ([H])	104.2
C-H	[CH2][Si](C)(C)OC=CN(C)C + hydrogen atom ([H])	101.4
C-N	C[N]C + [CH]=CO[Si](C)(C)C	92.3
C-Si	CN(C)C=CO[Si](C)C + methyl radical ([CH3])	91.9
C-H	[CH2]N(C)C=CO[Si](C)(C)C + hydrogen atom ([H])	90.8
O-Si	CN(C)C=C[O] + C[Si](C)C	83.4
C-N	methyl radical ([CH3]) + C[N]C=CO[Si](C)(C)C	61.9

## COC(=O)C=CO[Si](C)(C)C

bond	radicals formed	enthalpy of homolysis (kcal/mol)
C-O	[CH]=CC(=O)OC + C[Si](C)(C)[O]	114.5
C-H	COC(=O)[C]=CO[Si](C)(C)C + hydrogen atom ([H])	113.7
C-C	CO[C]=O + [CH]=CO[Si](C)(C)C	109.1
C-H	COC(=O)C=[C]O[Si](C)(C)C + hydrogen atom ([H])	106.2
O-Si	COC(=O)C=C[O] + C[Si](C)C	102.3
C-H	[CH2][Si](C)(C)OC=CC(=O)OC + hydrogen atom ([H])	101.5
C-H	[CH2]OC(=O)C=CO[Si](C)(C)C + hydrogen atom ([H])	98.8
C-O	methoxy radical (C[O]) + C[Si](C)(C)OC=C[C]=O	98.7
C-Si	COC(=O)C=CO[Si](C)C + methyl radical ([CH3])	94.9
C-O	methyl radical ([CH3]) + C[Si](C)(C)OC=CC([O])=O	87.2

## COCC=CO[Si](C)(C)C

bond	radicals formed	enthalpy of homolysis (kcal/mol)
C-O	[CH]=CCOC + C[Si](C)(C)[O]	110.9
C-H	COC[C]=CO[Si](C)(C)C + hydrogen atom ([H])	110.3
C-H	COCC=[C]O[Si](C)(C)C + hydrogen atom ([H])	105.9
C-H	[CH2][Si](C)(C)OC=CCOC + hydrogen atom ([H])	101.3
O-Si	COCC=C[O] + C[Si](C)C	98.5
C-C	[CH2]OC + [CH]=CO[Si](C)(C)C	98.3
C-H	[CH2]OCC=CO[Si](C)(C)C + hydrogen atom ([H])	96.0
C-Si	COCC=CO[Si](C)C + methyl radical ([CH3])	94.3
C-O	methyl radical ([CH3]) + C[Si](C)(C)OC=CC[O]	83.7
C-H	CO[CH]C=CO[Si](C)(C)C + hydrogen atom ([H])	81.4
C-O	methoxy radical (C[O]) + [CH2]C=CO[Si](C)(C)C	69.0

## CP(C)C=CO[Si](C)(C)C

bond	radicals formed	enthalpy of homolysis (kcal/mol)
C-O	[CH]=CP(C)C + C[Si](C)(C)[O]	110.9
C-H	CP(C)C=[C]O[Si](C)(C)C + hydrogen atom ([H])	105.6
C-H	CP(C)[C]=CO[Si](C)(C)C + hydrogen atom ([H])	101.8
C-H	[CH2][Si](C)(C)OC=CP(C)C + hydrogen atom ([H])	101.0
C-H	[CH2]P(C)C=CO[Si](C)(C)C + hydrogen atom ([H])	97.6
O-Si	CP(C)C=C[O] + C[Si](C)C	95.0
C-Si	C[Si](C)OC=CP(C)C + methyl radical ([CH3])	94.1
C-P	C[P]C + [CH]=CO[Si](C)(C)C	87.3
C-P	methyl radical ([CH3]) + C[P]C=CO[Si](C)(C)C	70.0

## CS(=O)C=CO[Si](C)(C)C

bond	radicals formed	enthalpy of homolysis (kcal/mol)
C-O	[CH]=CS(C)=O + C[Si](C)(C)[O]	110.8
C-H	CS(=O)[C]=CO[Si](C)(C)C + hydrogen atom ([H])	109.9
C-H	CS(=O)C=[C]O[Si](C)(C)C + hydrogen atom ([H])	105.4
C-H	[CH2]S(=O)C=CO[Si](C)(C)C + hydrogen atom ([H])	102.2
C-H	[CH2][Si](C)(C)OC=CS(C)=O + hydrogen atom ([H])	101.5
O-Si	CS(=O)C=C[O] + C[Si](C)C	100.5
C-Si	C[Si](C)OC=CS(C)=O + methyl radical ([CH3])	94.8
C-S	C[S]=O + [CH]=CO[Si](C)(C)C	66.3
C-S	methyl radical ([CH3]) + C[Si](C)(C)OC=C[S]=O	50.3

## CSC=CO[Si](C)(C)C

bond	radicals formed	enthalpy of homolysis (kcal/mol)
C-O	[CH]=CSC + C[Si](C)(C)[O]	110.4
C-H	CSC=[C]O[Si](C)(C)C + hydrogen atom ([H])	105.3
C-H	CS[C]=CO[Si](C)(C)C + hydrogen atom ([H])	104.2
C-H	[CH2][Si](C)(C)OC=CSC + hydrogen atom ([H])	101.4
C-Si	CSC=CO[Si](C)C + methyl radical ([CH3])	94.7
C-H	[CH2]SC=CO[Si](C)(C)C + hydrogen atom ([H])	93.3
O-Si	CSC=C[O] + C[Si](C)C	89.8
C-S	C[S] + [CH]=CO[Si](C)(C)C	85.5
C-S	methyl radical ([CH3]) + C[Si](C)(C)OC=C[S]	61.5